## Deprotonation enthalpies, calculated (gas phase, 298.15 K, machine-learned potential, ±0.5 kcal/mol)

### COC(=O)N(F)C(=O)O

ion formed: atom; deprotonation enthalpy (kcal/mol)
- COC(=O)N(F)C(=O)[O-]: O; 327.2

### COC(=O)N(S)C(=O)O

- COC(=O)N([S-])C(=O)O: S; 328.3
- COC(=O)N(S)C(=O)[O-]: O; 331.8

### CP(C)N(CO)C(=O)O

- CP(C)N(CO)C(=O)[O-]: O; 330.6

### CS(=O)(=O)N(F)C(=O)O

- CS(=O)(=O)N(F)C(=O)[O-]: O; 316.3
- [CH2-]S(=O)(=O)N(F)C(=O)O: C; 336.2

### CS(=O)(=O)NC(=O)O

- CS(=O)(=O)NC(=O)[O-]: O; 324.4
- CS(=O)(=O)[N-]C(=O)O: N; 325.0
- [CH2-]S(=O)(=O)NC(=O)O: C; 347.4

### CS(=O)N(O)C(=O)O

- CS(=O)N(O)C(=O)[O-]: O; 320.9
- [CH2-]S(=O)N(O)C(=O)O: C; 343.1

### CS(=O)NC(=O)O

- CS(=O)NC(=O)[O-]: O; 330.0
- CS(=O)[N-]C(=O)O: N; 334.0
- [CH2-]S(=O)NC(=O)O: C; 350.4

### N#CCNC(=O)O

- N#CCNC(=O)[O-]: O; 334.2
- N#CC[N-]C(=O)O: N; 342.1
- N#C[CH-]NC(=O)O: C; 362.0